Computed geometry and vibrations (isolated molecules, Å, at the energy minimum):

C#CCCC(=S)S(C)(=O)=O, C6H8O2S2

Frequencies (harmonic, cm-1): 31, 36, 78, 170, 172, 211, 223, 237, 284, 302, 330, 336, 464, 498, 511, 557, 620, 648, 660, 770, 828, 923, 938, 971, 976, 995, 1076, 1176, 1205, 1249, 1282, 1355, 1366, 1370, 1387, 1452, 1456, 1457, 1475, 2181, 3040, 3059, 3071, 3085, 3104, 3174, 3199, 3465
Zero-point energy: 344 kJ/mol
Entropy at 298.15 K (vibrations below 60 cm^-1 counted as 60): 443.3 J/(mol K)
Rotational constants (GHz): 1.711, 0.649, 0.594

18
C#CCCC(=S)S(C)(=O)=O C6H8O2S2
H 2.7359 -1.0880 -1.7371
H -1.4078 2.2403 1.8758
H 1.4976 -2.3732 -1.5525
H 0.1175 1.4836 2.3127
S 1.4466 -0.6998 0.9931
H -2.6995 -1.5649 3.1216
C 0.4981 0.0869 -0.0398
O -0.7383 -0.7938 -2.1531
C 1.7732 -1.4605 -2.0690
H -1.4099 0.9572 -0.2922
C -1.5365 0.2011 2.3072
O 0.9691 0.9886 -2.4250
C -0.4973 1.1687 0.2694
S 0.5366 -0.2342 -1.8123
C -2.1556 -0.7386 2.7368
C -0.8068 1.3395 1.7532
H 1.7671 -1.6090 -3.1471
H -0.0900 2.0962 -0.1417

C#CCCC(=S)c1ccc(C(F)(F)F)cc1, C12H9F3S

Frequencies (harmonic, cm-1): 0, 27, 49, 58, 78, 124, 164, 171, 219, 242, 274, 325, 338, 398, 401, 415, 437, 495, 513, 539, 586, 602, 640, 648, 656, 661, 706, 758, 788, 831, 853, 866, 902, 961, 983, 997, 1015, 1034, 1065, 1094, 1132, 1173, 1180, 1210, 1211, 1223, 1243, 1298, 1334, 1344, 1358, 1366, 1369, 1440, 1480, 1496, 1549, 1617, 1661, 2175, 3056, 3066, 3101, 3121, 3202, 3203, 3216, 3219, 3461
Zero-point energy: 469 kJ/mol
Entropy at 298.15 K (vibrations below 60 cm^-1 counted as 60): 517.5 J/(mol K)
Rotational constants (GHz): 0.941, 0.228, 0.200

25
C#CCCC(=S)c1ccc(C(F)(F)F)cc1 C12H9F3S
H -2.2695 -2.7184 -0.1426
C -0.3459 -1.8293 -2.8093
F 0.0811 4.1562 2.2273
C -0.3824 -1.8613 0.2507
C -1.5819 -2.0455 -0.6546
H 0.8576 -1.0833 2.5028
H -0.7258 -3.6349 -1.8186
C 0.1498 1.8766 0.1283
C 1.1435 3.4970 1.7422
S 0.4350 -3.1667 0.7860
C 0.3768 -1.1067 -3.4486
H 1.5259 1.2105 3.1547
H -2.1354 -2.8837 -2.5581
H -2.1003 -1.1022 -0.8140
F 1.5950 4.2059 0.7017
C 1.0349 1.0342 2.2094
C 0.0080 -0.4866 0.6310
C 0.6583 -0.2487 1.8465
C 0.7830 2.0955 1.3462
C -0.2480 0.5945 -0.2212
F 2.0866 3.5270 2.6869
C -1.2189 -2.6805 -2.0041
H -0.7185 0.4327 -1.1792
H -0.0300 2.7029 -0.5439
H 1.0211 -0.4851 -4.0195

C#CCCC(=S)c1ccccc1, C11H10S

Frequencies (harmonic, cm-1): 8, 41, 88, 104, 154, 201, 236, 327, 352, 406, 418, 427, 451, 563, 625, 627, 648, 655, 697, 730, 778, 789, 858, 934, 948, 970, 998, 1014, 1017, 1028, 1047, 1076, 1106, 1169, 1178, 1207, 1214, 1278, 1289, 1321, 1347, 1357, 1371, 1482, 1488, 1504, 1529, 1624, 1642, 2177, 3051, 3070, 3093, 3136, 3185, 3194, 3203, 3210, 3215, 3465
Zero-point energy: 456 kJ/mol
Entropy at 298.15 K (vibrations below 60 cm^-1 counted as 60): 443.6 J/(mol K)
Rotational constants (GHz): 1.156, 0.534, 0.381

22
C#CCCC(=S)c1ccccc1 C11H10S
C 2.0029 0.0967 1.0145
S 1.0894 -2.6476 -1.1703
H -2.3511 0.1330 -3.6310
C -2.6213 1.1578 -1.7621
C 0.4841 -1.4081 -0.2962
C 2.8917 0.7078 3.4512
C 2.5026 0.4439 2.3414
C -1.0242 -0.6077 -2.1284
H 0.2684 -0.9301 1.7922
H -3.4062 1.8014 -2.1330
H -0.8790 0.5390 1.0625
C -1.1871 0.4365 0.0329
H -0.5611 -1.3377 -2.7761
C -0.5860 -0.5168 -0.7999
H 1.4883 0.9566 0.5846
H 2.8400 -0.1370 0.3554
H -2.6505 1.9878 0.2172
H 1.6193 -1.9867 1.4023
H 3.2454 0.9469 4.4229
C 1.0601 -1.1180 1.0670
C -2.0286 0.2189 -2.6032
C -2.1972 1.2634 -0.4440